**Isomers (computed, gas phase, 298.15 K)**

C18H30N2O2S (±0.3 kcal/mol):

isomer                                                                        ΔH relative to the lowest isomer listed (kcal/mol)
CC(=O)N[C@@]12CCC[C@@H]1[C@@H](C)[C@@]2(O)[C@@H](C)[C@H]1C[C@H]2CCS[C@@H]2N1  10.8
CC(=O)N[C@@]12CCC[C@@H]1[C@H](C)[C@@]2(O)[C@H](C)[C@H]1C[C@H]2CCS[C@@H]2N1    9.0
CC(=O)N[C@@]12CCC[C@@H]1[C@H](C)[C@]2(O)[C@@H](C)[C@@H]1C[C@@H]2CCS[C@@H]2N1  0.3
CC(=O)N[C@@]12CCC[C@@H]1[C@@H](C)[C@@]2(O)[C@H](C)[C@@H]1C[C@H]2CCS[C@H]2N1   0.0

C10H18O2 (±0.2 kcal/mol):

isomer                          ΔH relative to the lowest isomer listed (kcal/mol)
CC(C)[C@H]1CC[C@@H](C(=O)O)CC1  0.6
CC(C)[C@H]1CC[C@H](C(=O)O)CC1   0.0

C14H16F3N3O3 (±1 kcal/mol):

isomer                                                        ΔH relative to the lowest isomer listed (kcal/mol)
Cc1c(CC[C@@H]2CO[C@H]3CC[C@@H]23)nnc([N+](=O)[O-])c1C(F)(F)F  112.2
COc1cc(C)c(OC)c(COc2cc(N)n[nH]2)c1C(F)(F)F                    39.8
C[C@@H](NC(=O)[C@@H]1CC[C@@H]2CO[C@@H]2O1)c1cnnc(C(F)(F)F)c1  32.8
O=C(N[C@@H]1CCC[C@H]2COC[C@]21OC(F)(F)F)c1ccnnc1              18.1
Cc1ccc2noc([C@@H](C)[C@@H]3CC[C@@](O)(OC(F)(F)F)N3)c2n1       17.2
NC(=O)c1ccccc1/N=N/[C@@]1(OC(F)(F)F)CCCCCO1                   15.0
O=C(N[C@@H]1CCO[C@@]2(O)CCC[C@@H]12)c1ccnnc1C(F)(F)F          10.3
CCC(F)(F)[C@@H](Cc1ncncc1C(N)=O)OC(=O)[C@H]1C[C@@H]1F         0.0

C4H9NOSi (±0.3 kcal/mol):

isomer                 ΔH relative to the lowest isomer listed (kcal/mol)
C=C[C@@H](C[SiH3])N=O  57.9
N#CCCOC[SiH3]          13.0
COC[C@@H]([SiH3])C#N   10.5
N#CC[C@@H]([SiH3])CO   1.4
N#C[C@@H]([SiH3])CCO   0.0

C12H12Cl2 (±0.2 kcal/mol):

isomer                               ΔH relative to the lowest isomer listed (kcal/mol)
ClC/C=C\[C@@H]1C[C@@H]1c1ccc(Cl)cc1  1.3
ClC/C=C\[C@@H]1C[C@H]1c1ccc(Cl)cc1   0.7
ClC/C=C/[C@@H]1C[C@H]1c1ccc(Cl)cc1   0.1
ClC/C=C/[C@@H]1C[C@@H]1c1ccc(Cl)cc1  0.0

C10H15ClN2O5 (±0.3 kcal/mol):

isomer                                                            ΔH relative to the lowest isomer listed (kcal/mol)
COC(=O)[C@@]1(N)O[C@@H]2CC[C@H]2[C@](C)([N+](=O)[O-])[C@@H]1Cl    6.3
COC(=O)[C@@]1(N)O[C@@H]2CC[C@@H]2[C@](C)([N+](=O)[O-])[C@H]1Cl    1.7
COC(=O)[C@@]1(N)O[C@@H]2CC[C@@H]2[C@@](C)([N+](=O)[O-])[C@@H]1Cl  1.2
COC(=O)[C@@]1(N)O[C@@H]2CC[C@@H]2[C@](C)([N+](=O)[O-])[C@@H]1Cl   0.0

C6H10O (±0.17 kcal/mol):

isomer          ΔH relative to the lowest isomer listed (kcal/mol)
C/C(=C\O)C1CC1  1.2
C/C(=C/O)C1CC1  0.0

C13H16N2O3 (±0.8 kcal/mol):

isomer                                  ΔH relative to the lowest isomer listed (kcal/mol)
O/N=C(/O[C@@]12CCO[C@@H]1CNC2)c1ccccc1  49.2
C[C@@H]1CC[C@H]1Cc1ncc(C(=O)OCC=O)cn1   17.0
CC(=O)Nc1cccc(C(=O)NCOC2CC2)c1          4.0
COC(=O)[C@@H]1CCc2cccc(NNC=O)c2C1       0.0